Proton affinities of CCC1CCC(=O)C(OC(C)=O)C1 (calculated, isolated molecules, 298.15 K, machine-learned potential, ±2 kJ/mol):

ion formed	atom	proton affinity (kJ/mol)
CCC1CCC(=O)C(OC(C)=[OH+])C1	O	870
CCC1CCC(=O)C([OH+]C(C)=O)C1	O	793